Geometry (calculated, isolated molecules, Å, at the energy minimum)

26
C12H13Cl
C -0.399 1.537 1.029
H -0.550 -0.138 -1.136
H -1.141 0.492 2.662
C -1.150 -3.104 0.207
Cl 2.228 2.221 -4.314
C 0.082 0.722 -1.303
H 0.551 0.156 -3.325
C 0.246 1.668 -0.285
H -1.639 -4.029 0.511
H 2.238 3.850 -1.991
H 0.580 -1.032 0.604
C 1.635 2.977 -1.790
C 0.689 0.886 -2.541
H -0.706 2.469 1.490
C -0.621 0.405 1.714
H -0.107 -3.333 -0.013
C -0.235 -2.040 2.392
C 1.017 2.802 -0.560
H 1.140 3.556 0.206
H -0.561 -1.754 3.382
H 0.553 -2.779 2.364
C 1.468 2.010 -2.773
H -2.246 -1.760 1.559
H -1.622 -2.761 -0.715
C -1.243 -2.063 1.288
C -0.209 -0.958 1.338
SMILES: C[C@H]1C[C@@H]1/C=C\c1ccc(Cl)cc1